Computed tautomers (gas phase, 298.15 K, ±0.011 to 0.03 eV)

tautomer A: tautomer B; ΔH (A to B) (eV); ΔG (A to B) (eV)
- C=CC1=CSC(=CC)N1: C=Cc1csc(CC)n1; -0.904; -0.881
- C#CCC(=O)Nc1cccc(OC(=C)O)c1: C#CCC(=O)Nc1cccc(OC(C)=O)c1; -1.061; -1.082
- C#CC=C(O)Nc1cccc(OC(=C)O)c1: C#CCC(=O)Nc1cccc(OC(C)=O)c1; -1.855; -1.877
- C#CCC(O)=Nc1cccc(OC(=C)O)c1: C#CCC(=O)Nc1cccc(OC(C)=O)c1; -1.631; -1.666
- C#CCC(O)=Nc1cccc(OC(C)=O)c1: C#CCC(=O)Nc1cccc(OC(C)=O)c1; -0.538; -0.554
- N=C1CCC1: NC1=CCC1; 0.213; 0.228
- CSC(N)C(O)=NCO: CSC(N)C(=O)NCO; -0.690; -0.683
- CSC(N)=C(O)NCO: CSC(N)C(=O)NCO; -0.945; -0.945
- CSC(=N)C(O)NCO: CSC(N)C(=O)NCO; -0.751; -0.778
- O=C1CCC(=C(O)O)CC1O: O=C1CCC(C(=O)O)CC1O; -1.054; -1.019
- O=C(O)C1C=C(O)C(O)CC1: O=C1CCC(C(=O)O)CC1O; -0.530; -0.516
- O=C1CC(=C(O)O)CCC1O: O=C1CCC(C(=O)O)CC1O; -1.093; -1.054
- O=C(O)C1CCC(O)=C(O)C1: O=C1CCC(C(=O)O)CC1O; -0.388; -0.351
- COC(O)=c1ccc2c(c1)N=CC=2Cl: COC(=O)c1ccc2c(Cl)c[nH]c2c1; -1.810; -1.802
- COC(=O)C1C=CC2=C(Cl)C=NC2=C1: COC(=O)c1ccc2c(Cl)c[nH]c2c1; -1.498; -1.490
- CC(C)(C)c1ccc(C(=N)O)nc1: CC(C)(C)c1ccc(C(N)=O)nc1; -0.583; -0.598
- CC(C=CO)C=[N+]=[N-]: CC(C=[N+]=[N-])CC=O; -0.401; -0.393